# Reaction enthalpies from bond strengths, computed (gas phase, 298.15 K, bond dissociation enthalpies in kcal/mol, from a machine-learned potential, ±0.6 kcal/mol)

CC(=O)NCCCCCNC(C)=O + hydrogen chloride (Cl) → CC(=O)NCCCC(Cl)CNC(C)=O + hydrogen ([H][H]); broken C-H in CC(=O)NCCCCCNC(C)=O 96.6, Cl-H in hydrogen chloride (Cl) 103.0; formed C-Cl in CC(=O)NCCCC(Cl)CNC(C)=O 81.9, H-H in hydrogen ([H][H]) 104.1; ΔH 199.6 - 186.0 = 13.6 kcal/mol